# Torsional energies of COc1cc(=O)cco1 (computed, gas phase, the rest relaxed at each angle, atoms numbered as in the SMILES, hydrogens last, ±0.4 kJ/mol)

C1-O2-C3-C4 angle (degrees)	energy (kJ/mol)
0	0.0
30	6.3
60	17.5
90	18.4
120	13.4
150	9.6
180	8.3
210	9.6
240	13.4
270	18.4
300	17.5
330	6.3